Computed tautomeric equilibria (gas phase, 298.15 K, ±0.7 kcal/mol)

{"tautomer_a": "C#CCNC(=O)c1cccc(N)c1", "tautomer_b": "C#CCN=C(O)c1cccc(N)c1", "delta_h_a_to_b_kcal_per_mol": 13.0, "delta_g_a_to_b_kcal_per_mol": 13.7, "b_at_equilibrium": "<1"}
{"tautomer_a": "C#CCNC(=O)c1cccc(S(C)(=O)=O)c1", "tautomer_b": "C#CCN=C(O)c1cccc(S(C)(=O)=O)c1", "delta_h_a_to_b_kcal_per_mol": 12.3, "delta_g_a_to_b_kcal_per_mol": 13.1, "b_at_equilibrium": "<1"}
{"tautomer_a": "C#CCNC(=O)c1cccc(SC)c1", "tautomer_b": "C#CCN=C(O)c1cccc(SC)c1", "delta_h_a_to_b_kcal_per_mol": 12.6, "delta_g_a_to_b_kcal_per_mol": 13.3, "b_at_equilibrium": "<1"}
{"tautomer_a": "C#Cc1cccc(C(=O)NC)c1", "tautomer_b": "C#Cc1cccc(C(O)=NC)c1", "delta_h_a_to_b_kcal_per_mol": 13.5, "delta_g_a_to_b_kcal_per_mol": 14.1, "b_at_equilibrium": "<1"}
{"tautomer_a": "C#Cc1cccc(C(=O)NCC(=O)OC)c1", "tautomer_b": "C#Cc1cccc(C(=O)NC=C(O)OC)c1", "delta_h_a_to_b_kcal_per_mol": 22.4, "delta_g_a_to_b_kcal_per_mol": 23.2, "b_at_equilibrium": "<1"}
{"tautomer_a": "C#Cc1cccc(C(=O)NCC(=O)OC)c1", "tautomer_b": "C#Cc1cccc(C(O)=NC=C(O)OC)c1", "delta_h_a_to_b_kcal_per_mol": 33.5, "delta_g_a_to_b_kcal_per_mol": 34.4, "b_at_equilibrium": "<1"}
{"tautomer_a": "C#Cc1cccc(C(=O)NCC(=O)OC)c1", "tautomer_b": "C#Cc1cccc(C(O)=NCC(=O)OC)c1", "delta_h_a_to_b_kcal_per_mol": 12.5, "delta_g_a_to_b_kcal_per_mol": 13.6, "b_at_equilibrium": "<1"}
{"tautomer_a": "C#Cc1cccc(C(=O)NCC(C)(C)C)c1", "tautomer_b": "C#Cc1cccc(C(O)=NCC(C)(C)C)c1", "delta_h_a_to_b_kcal_per_mol": 13.2, "delta_g_a_to_b_kcal_per_mol": 13.1, "b_at_equilibrium": "<1"}